Proton affinities (calculated, isolated molecules, 298.15 K, ±0.5 kcal/mol)

C=C(C)CC=CS(C)(=O)=O:

| ion formed | atom | proton affinity (kcal/mol) |
| --- | --- | --- |
| C=C(C)CC=CS(C)(=O)=[OH+] | O | 197.9 |

C=CC=CCC(N)=O:

| ion formed | atom | proton affinity (kcal/mol) |
| --- | --- | --- |
| C=CC=CCC(N)=[OH+] | O | 214.2 |